Computed forces (±9 meV/Å), one bond to hydrogen stretched or pressed. Atoms in the order of the SMILES, hydrogens last

molecule	bond	relaxed length (Å)	length (Å)	force on H, away from its neighbour (meV/Å)	energy above the relaxed shape (meV)
CN(C)/C=C/C(=O)OCCl	C4–H17	1.083	1.301	-4194	559